**Calculated heats of reaction (gas phase, 298.15 K, ±1.2 kcal/mol)**

reaction	type	heat of reaction (kcal/mol)	Gibbs energy of reaction (kcal/mol)
COc1cc(CO)cc(C(=O)Nc2ncnn2C(C)(C)C)c1 + methane (C) = ethane (CC) + COc1cc(CO)cc(C(=O)Nc2ncnn2C(C)C)c1	exchange of groups with methane	2.1	0.1
COc1cc(CO)cc(C(=O)Nc2ncnn2C(C)(C)C)c1 + chlorine (ClCl) = COc1cc(CO)c(Cl)c(C(=O)Nc2ncnn2C(C)(C)C)c1 + hydrogen chloride (Cl)	chlorination of the aromatic ring	-24.9	-23.8
COc1cc(CO)cc(C(=O)Nc2ncnn2C(C)(C)C)c1 + chlorine (ClCl) = CC(C)(C)n1ncnc1NC(=O)c1cc(CO)cc(OCCl)c1 + hydrogen chloride (Cl)	chlorination of a saturated carbon	-28.9	-28.2
COc1cc(CO)cc(C(=O)Nc2ncnn2C(C)(C)C)c1 + nitric acid (O[N+](=O)[O-]) = COc1cc(C(=O)Nc2ncnn2C(C)(C)C)cc(CO)c1[N+](=O)[O-] + water (O)	nitration of the aromatic ring with nitric acid	-24.6	-22.6